**Enthalpies of isomers (computed, isolated molecules, 298.15 K, ±0.2 kcal/mol)**

C3H7FN2S:

| isomer | enthalpy above the lowest of these (kcal/mol) |
| --- | --- |
| CNC(=S)NCF | 0.0 |
| CCNC(=S)NF | 43.8 |

C11H16N2OS:

| isomer | enthalpy above the lowest of these (kcal/mol) |
| --- | --- |
| CN[C@@H]1CS[C@H](OCc2ccncc2)C1 | 0.0 |
| CN[C@@H]1CS[C@@H](OCc2ccncc2)C1 | 0.9 |

C7H6N2O:

| isomer | enthalpy above the lowest of these (kcal/mol) |
| --- | --- |
| N#C/C=C\[C@@H](C=O)CC#N | 0.0 |
| N#C/C=C/[C@@H](C=O)CC#N | 1.0 |